# Electron affinities of radicals (calculated, isolated molecules, 298.15 K, machine-learned potential, ±0.02 eV)

radical,anion,electron affinity (eV)
BrC1=C[N]C(Br)=N1,Brc1c[n-]c(Br)n1,3.252
BrC1=C[N]C(C2CC2)=N1,Brc1c[n-]c(C2CC2)n1,2.707
BrC1=C[N]C(Cc2ccccc2)=N1,Brc1c[n-]c(Cc2ccccc2)n1,2.948